Conformers, computed (gas phase, atoms numbered as in the SMILES, hydrogens last, ±0.1 kcal/mol)

O=C(/C=C\Cc1ccccc1)OCS

conformer	shape	relative energy (kcal/mol)
1	O1-C2-C3-C4 -7°; C3-C4-C5-C6 106°; C4-C5-C6-C7 -73°; O1-C2-O12-C13 -1°; C2-O12-C13-S14 -77°	0.00
2	O1-C2-C3-C4 9°; C3-C4-C5-C6 -104°; C4-C5-C6-C7 87°; O1-C2-O12-C13 0°; C2-O12-C13-S14 -78°	0.00
3	O1-C2-C3-C4 -4°; C3-C4-C5-C6 -163°; C4-C5-C6-C7 -96°; O1-C2-O12-C13 -1°; C2-O12-C13-S14 -78°	0.86
4	O1-C2-C3-C4 -174°; C3-C4-C5-C6 -107°; C4-C5-C6-C7 -114°; O1-C2-O12-C13 -2°; C2-O12-C13-S14 -78°	1.34

COC(=O)[C@]1(CNCCO)CCCC[C@H]1CCO

conformer	shape	relative energy (kcal/mol)
1	C1-O2-C3-O4 1°; O2-C3-C5-C6 -166°; C3-C5-C6-N7 55°; C5-C6-N7-C8 173°; C6-N7-C8-C9 -172°; C3 on C5 equatorial; C6 on C5 axial; C16 on C15 equatorial; hydrogen bond N7-H···O4 2.21 Å	0.00
2	C1-O2-C3-O4 -1°; O2-C3-C5-C6 -32°; C3-C5-C6-N7 -65°; C5-C6-N7-C8 174°; C6-N7-C8-C9 -175°; C3 on C5 equatorial; C6 on C5 axial; C16 on C15 equatorial	0.49
3	C1-O2-C3-O4 2°; O2-C3-C5-C6 -174°; C3-C5-C6-N7 -70°; C5-C6-N7-C8 -169°; C6-N7-C8-C9 82°; C3 on C5 equatorial; C6 on C5 axial; C16 on C15 equatorial; hydrogen bond N7-H···O4 2.27 Å	0.52
4	C1-O2-C3-O4 0°; O2-C3-C5-C6 17°; C3-C5-C6-N7 -76°; C5-C6-N7-C8 -176°; C6-N7-C8-C9 179°; C3 on C5 equatorial; C6 on C5 axial; C16 on C15 equatorial	1.00
5	C1-O2-C3-O4 0°; O2-C3-C5-C6 3°; C3-C5-C6-N7 -73°; C5-C6-N7-C8 -178°; C6-N7-C8-C9 -171°; C3 on C5 equatorial; C6 on C5 axial; C16 on C15 equatorial	1.75

COC(=O)[C@]1(CNCCO)CCCC[C@@H]1CCO

conformer	shape	relative energy (kcal/mol)
1	C1-O2-C3-O4 -3°; O2-C3-C5-C6 -92°; C3-C5-C6-N7 32°; C5-C6-N7-C8 174°; C6-N7-C8-C9 -62°; C3 on C5 axial; C6 on C5 equatorial; C16 on C15 equatorial; hydrogen bond O18-H···O10 1.99 Å	0.00
2	C1-O2-C3-O4 1°; O2-C3-C5-C6 52°; C3-C5-C6-N7 36°; C5-C6-N7-C8 171°; C6-N7-C8-C9 167°; C3 on C5 axial; C6 on C5 equatorial; C16 on C15 equatorial	0.49
3	C1-O2-C3-O4 0°; O2-C3-C5-C6 -52°; C3-C5-C6-N7 -59°; C5-C6-N7-C8 154°; C6-N7-C8-C9 -85°; C3 on C5 equatorial; C6 on C5 axial; C16 on C15 axial; hydrogen bond O10-H···N7 2.20 Å	0.94
4	C1-O2-C3-O4 0°; O2-C3-C5-C6 134°; C3-C5-C6-N7 -82°; C5-C6-N7-C8 73°; C6-N7-C8-C9 -178°; C3 on C5 equatorial; C6 on C5 axial; C16 on C15 axial; hydrogen bond O10-H···N7 2.26 Å	1.28
5	C1-O2-C3-O4 0°; O2-C3-C5-C6 33°; C3-C5-C6-N7 78°; C5-C6-N7-C8 -84°; C6-N7-C8-C9 -171°; hydrogen bond O18-H···N7 1.95 Å	1.66

CS[C@H]1CSC[C@H]2C[C@H](Sc3nncs3)[C@H](CCO)CC[C@@H]21

conformer	shape	relative energy (kcal/mol)
1	C1-S2-C3-C4 -74°; C8-C9-S10-C11 166°; C9-S10-C11-N12 -7°; C9-C16-C17-C18 150°; C16-C17-C18-O19 -69°; S2 on C3 equatorial; C8 on C7 equatorial; C21 on C22 equatorial	0.00
2	C1-S2-C3-C4 -75°; C8-C9-S10-C11 78°; C9-S10-C11-N12 3°; C9-C16-C17-C18 179°; C16-C17-C18-O19 -55°; S2 on C3 equatorial; C8 on C7 equatorial; C21 on C22 equatorial	0.68
3	C1-S2-C3-C4 74°; C8-C9-S10-C11 75°; C9-S10-C11-N12 7°; C9-C16-C17-C18 59°; C16-C17-C18-O19 175°; S2 on C3 equatorial; C8 on C7 equatorial; C21 on C22 equatorial	1.48
4	C1-S2-C3-C4 -75°; C8-C9-S10-C11 171°; C9-S10-C11-N12 -19°; C9-C16-C17-C18 62°; C16-C17-C18-O19 53°; S2 on C3 equatorial; C8 on C7 equatorial; C21 on C22 equatorial	2.15
5	C1-S2-C3-C4 74°; C8-C9-S10-C11 167°; C9-S10-C11-N12 26°; C9-C16-C17-C18 93°; C16-C17-C18-O19 55°; S2 on C3 equatorial; C8 on C7 equatorial; C21 on C22 equatorial; hydrogen bond O19-H···N12 2.22 Å	2.19

CS[C@H]1CSC[C@H]2C[C@@H](Sc3nncs3)[C@H](CCO)CC[C@@H]21

conformer	shape	relative energy (kcal/mol)
1	C1-S2-C3-C4 66°; C8-C9-S10-C11 -75°; C9-S10-C11-N12 -3°; C9-C16-C17-C18 164°; C16-C17-C18-O19 -64°; S2 on C3 equatorial; C8 on C7 equatorial; C21 on C22 equatorial	0.00
2	C1-S2-C3-C4 64°; C8-C9-S10-C11 72°; C9-S10-C11-N12 -15°; C9-C16-C17-C18 -58°; C16-C17-C18-O19 -176°; S2 on C3 equatorial; C8 on C7 equatorial; C21 on C22 equatorial	1.76
3	C1-S2-C3-C4 76°; C8-C9-S10-C11 62°; C9-S10-C11-N12 11°; C9-C16-C17-C18 -60°; C16-C17-C18-O19 73°	3.17
4	C1-S2-C3-C4 -77°; C8-C9-S10-C11 -134°; C9-S10-C11-N12 -113°; C9-C16-C17-C18 -56°; C16-C17-C18-O19 -61°; S2 on C3 equatorial; C8 on C7 equatorial; C21 on C22 equatorial	3.18
5	C1-S2-C3-C4 -78°; C8-C9-S10-C11 73°; C9-S10-C11-N12 100°; C9-C16-C17-C18 -50°; C16-C17-C18-O19 -62°; S2 on C3 equatorial; C8 on C7 equatorial; C21 on C22 equatorial	3.25

CS[C@H]1CSC[C@H]2C[C@@H](Sc3nncs3)[C@@H](CCO)CC[C@@H]21

conformer	shape	relative energy (kcal/mol)
1	C1-S2-C3-C4 75°; C8-C9-S10-C11 -125°; C9-S10-C11-N12 -12°; C9-C16-C17-C18 -84°; C16-C17-C18-O19 54°; S2 on C3 equatorial; C8 on C7 equatorial; C21 on C22 equatorial; hydrogen bond O19-H···N12 2.02 Å	0.00
2	C1-S2-C3-C4 68°; C8-C9-S10-C11 -72°; C9-S10-C11-N12 -3°; C9-C16-C17-C18 -162°; C16-C17-C18-O19 56°; S2 on C3 equatorial; C8 on C7 equatorial; C21 on C22 equatorial	2.56
3	C1-S2-C3-C4 67°; C8-C9-S10-C11 -72°; C9-S10-C11-N12 -4°; C9-C16-C17-C18 -52°; C16-C17-C18-O19 -170°; S2 on C3 equatorial; C8 on C7 equatorial; C21 on C22 equatorial	2.89
4	C1-S2-C3-C4 -77°; C8-C9-S10-C11 -69°; C9-S10-C11-N12 -7°; C9-C16-C17-C18 -139°; C16-C17-C18-O19 -62°; S2 on C3 equatorial; C8 on C7 equatorial; C21 on C22 equatorial	3.24
5	C1-S2-C3-C4 71°; C8-C9-S10-C11 -164°; C9-S10-C11-N12 7°; C9-C16-C17-C18 57°; C16-C17-C18-O19 178°; S2 on C3 equatorial; C8 on C7 equatorial; C21 on C22 equatorial	4.86